Bond strengths (computed, gas phase, 298.15 K, ±1.8 kJ/mol)

CC(C)F

bond: radicals formed | bond dissociation enthalpy (kJ/mol)
C-C: methyl radical, [CH3] + C[CH]F | 384.7
C-F: isopropyl radical, C[CH]C + fluorine atom, [F] | 482.4
C-H: [CH2]C(C)F + hydrogen atom, [H] | 431.8
C-H: C[C](C)F + hydrogen atom, [H] | 409.9

CC(F)B(O)O

C-C: methyl radical, [CH3] + OB(O)[CH]F | 352.8
C-F: C[CH]B(O)O + fluorine atom, [F] | 447.4
C-B: C[CH]F + O[B]O | 424.0
B-O: CC(F)[B]O + hydroxyl radical, [OH] | 631.5
C-H: [CH2]C(F)B(O)O + hydrogen atom, [H] | 425.5
C-H: C[C](F)B(O)O + hydrogen atom, [H] | 373.2
O-H: CC(F)B([O])O + hydrogen atom, [H] | 485.7

CC(F)C(C)(C)C

C-C: methyl radical, [CH3] + CC(C)(C)[CH]F | 383.7
C-F: C[CH]C(C)(C)C + fluorine atom, [F] | 483.0
C-C: C[CH]F + tert-butyl radical, C[C](C)C | 366.9
C-C: C[C](C)C(C)F + methyl radical, [CH3] | 366.1
C-H: [CH2]C(F)C(C)(C)C + hydrogen atom, [H] | 428.3
C-H: C[C](F)C(C)(C)C + hydrogen atom, [H] | 410.9
C-H: [CH2]C(C)(C)C(C)F + hydrogen atom, [H] | 426.9

CC(F)C(N)=O

C-C: methyl radical, [CH3] + NC(=O)[CH]F | 369.2
C-F: C[CH]C(N)=O + fluorine atom, [F] | 455.2
C-C: C[CH]F + N[C]=O | 368.3
C-N: CC(F)[C]=O + amino radical, [NH2] | 426.3
C-H: [CH2]C(F)C(N)=O + hydrogen atom, [H] | 431.6
C-H: C[C](F)C(N)=O + hydrogen atom, [H] | 387.0
N-H: CC(F)C([NH])=O + hydrogen atom, [H] | 485.6